Calculated vibrations (isolated molecules, harmonic)

**NN[C@H]1OC[C@H]2NC[C@@H](Cl)C[C@@]23CCCO[C@@H]13, C11H20ClN3O2**

Vibrational wavenumbers, cm⁻¹: 60, 85, 127, 154, 158, 169, 208, 219, 231, 257, 263, 318, 333, 354, 357, 381, 393, 423, 443, 456, 524, 547, 576, 621, 637, 651, 735, 750, 781, 812, 828, 833, 864, 891, 908, 913, 945, 959, 966, 999, 1006, 1019, 1044, 1068, 1092, 1100, 1126, 1141, 1148, 1156, 1163, 1180, 1186, 1196, 1228, 1245, 1262, 1264, 1281, 1289, 1301, 1309, 1322, 1330, 1338, 1360, 1363, 1375, 1378, 1382, 1391, 1393, 1399, 1406, 1410, 1425, 1472, 1482, 1492, 1500, 1509, 1517, 1523, 1526, 1676, 2972, 2988, 2997, 3006, 3012, 3021, 3025, 3053, 3073, 3083, 3093, 3096, 3098, 3112, 3118, 3126, 3460, 3508, 3562, 3574
Zero-point energy: 854.6 kJ/mol
Entropy at 298.15 K (vibrations below 60 cm^-1 counted as 60): 500.0 J/(mol K)
Rotational constants (GHz): 0.794, 0.318, 0.260

**NN[C@H]1OCC[C@H]2[C@H]1C[C@H](S(N)(=O)=O)O[C@@H]2C(=O)N[C@@H]1COCN1, C12H23N5O6S**

Vibrational wavenumbers, cm⁻¹: 17, 33, 37, 49, 53, 57, 90, 91, 102, 132, 137, 157, 174, 196, 211, 234, 245, 268, 280, 294, 301, 333, 348, 361, 368, 383, 411, 415, 442, 472, 477, 496, 532, 537, 557, 579, 583, 622, 632, 648, 692, 717, 742, 757, 782, 820, 851, 860, 882, 902, 919, 930, 948, 949, 965, 979, 998, 1006, 1026, 1042, 1067, 1072, 1078, 1080, 1094, 1111, 1122, 1126, 1144, 1146, 1162, 1165, 1180, 1184, 1186, 1190, 1205, 1239, 1241, 1263, 1271, 1285, 1288, 1302, 1313, 1322, 1326, 1333, 1344, 1349, 1361, 1372, 1378, 1383, 1387, 1390, 1400, 1410, 1414, 1418, 1421, 1473, 1488, 1493, 1510, 1514, 1516, 1535, 1549, 1589, 1683, 1726, 2992, 2995, 3001, 3009, 3020, 3020, 3037, 3046, 3067, 3069, 3089, 3114, 3116, 3125, 3146, 3155, 3456, 3541, 3550, 3556, 3566, 3637, 3668
Zero-point energy: 1032.9 kJ/mol
Entropy at 298.15 K (vibrations below 60 cm^-1 counted as 60): 670.5 J/(mol K)
Rotational constants (GHz): 0.256, 0.152, 0.109

**NN[C@H]1OCC[C@H]2[C@H]1C[C@@H](S(N)(=O)=O)O[C@H]2C(=O)N[C@H]1COCN1, C12H23N5O6S**

Vibrational wavenumbers, cm⁻¹: 17, 31, 41, 48, 55, 65, 73, 101, 108, 128, 142, 162, 184, 203, 219, 231, 247, 261, 284, 287, 295, 325, 347, 355, 365, 401, 409, 415, 458, 467, 508, 516, 548, 566, 573, 603, 619, 628, 657, 672, 690, 725, 747, 758, 786, 821, 846, 853, 876, 895, 897, 903, 940, 950, 964, 975, 980, 999, 1018, 1044, 1058, 1068, 1077, 1081, 1086, 1104, 1122, 1129, 1132, 1146, 1148, 1158, 1178, 1184, 1191, 1198, 1203, 1242, 1251, 1266, 1283, 1291, 1294, 1309, 1321, 1323, 1329, 1330, 1334, 1348, 1352, 1364, 1380, 1384, 1387, 1395, 1406, 1409, 1413, 1420, 1423, 1474, 1495, 1495, 1508, 1514, 1516, 1534, 1554, 1593, 1681, 1725, 2989, 3011, 3021, 3028, 3029, 3039, 3045, 3060, 3068, 3073, 3083, 3109, 3112, 3114, 3147, 3154, 3455, 3540, 3544, 3555, 3566, 3618, 3654
Zero-point energy: 1034.2 kJ/mol
Entropy at 298.15 K (vibrations below 60 cm^-1 counted as 60): 667.5 J/(mol K)
Rotational constants (GHz): 0.287, 0.148, 0.107

**NN[C@H]1OCC[C@H]2[C@@H]1C[C@H](S(N)(=O)=O)O[C@H]2C(=O)N[C@H]1COCN1, C12H23N5O6S**

Vibrational wavenumbers, cm⁻¹: 14, 28, 36, 46, 62, 67, 74, 89, 105, 108, 131, 176, 184, 197, 206, 226, 238, 269, 279, 296, 310, 338, 352, 360, 383, 410, 423, 452, 456, 473, 484, 489, 516, 542, 560, 579, 593, 599, 633, 671, 674, 712, 745, 774, 805, 823, 834, 878, 899, 905, 924, 932, 939, 944, 953, 962, 985, 1012, 1024, 1045, 1060, 1070, 1074, 1080, 1085, 1087, 1120, 1130, 1135, 1139, 1156, 1173, 1177, 1196, 1200, 1206, 1230, 1237, 1255, 1265, 1268, 1285, 1299, 1302, 1317, 1328, 1336, 1336, 1351, 1354, 1355, 1371, 1379, 1390, 1391, 1393, 1409, 1413, 1416, 1419, 1435, 1486, 1495, 1499, 1508, 1521, 1521, 1536, 1567, 1590, 1677, 1735, 2986, 3018, 3025, 3038, 3043, 3046, 3055, 3059, 3068, 3070, 3088, 3112, 3119, 3127, 3140, 3144, 3463, 3468, 3516, 3541, 3574, 3619, 3657
Zero-point energy: 1034.4 kJ/mol
Entropy at 298.15 K (vibrations below 60 cm^-1 counted as 60): 669.5 J/(mol K)
Rotational constants (GHz): 0.278, 0.157, 0.119

**NN[C@H]1OCN(B(O)O)[C@@H]1/C=N/O, C4H11BN4O4**

Vibrational wavenumbers, cm⁻¹: 23, 63, 70, 83, 150, 154, 186, 195, 246, 282, 306, 327, 356, 381, 397, 404, 446, 492, 515, 566, 586, 656, 674, 745, 792, 860, 929, 961, 968, 977, 992, 1014, 1021, 1073, 1093, 1107, 1161, 1197, 1213, 1229, 1263, 1272, 1297, 1320, 1332, 1350, 1413, 1418, 1429, 1451, 1513, 1518, 1546, 1668, 1710, 2995, 3067, 3074, 3084, 3127, 3478, 3501, 3595, 3846, 3886, 3912
Zero-point energy: 502.2 kJ/mol
Entropy at 298.15 K (vibrations below 60 cm^-1 counted as 60): 483.4 J/(mol K)
Rotational constants (GHz): 0.800, 0.728, 0.422

**NN[C@H]1OCS[C@H]1NO, C3H9N3O2S**

Vibrational wavenumbers, cm⁻¹: 81, 108, 128, 178, 228, 255, 300, 337, 370, 372, 466, 520, 584, 718, 729, 752, 806, 873, 932, 952, 970, 1020, 1072, 1094, 1146, 1187, 1219, 1234, 1253, 1317, 1323, 1328, 1362, 1385, 1391, 1499, 1513, 1523, 1681, 3015, 3034, 3141, 3145, 3468, 3480, 3569, 3579, 3834
Zero-point energy: 385.6 kJ/mol
Entropy at 298.15 K (vibrations below 60 cm^-1 counted as 60): 399.1 J/(mol K)
Rotational constants (GHz): 1.892, 1.163, 0.794